Computed conformers (gas phase, atoms numbered as in the SMILES, hydrogens last, machine-learned potential, ±0.4 kJ/mol)

C[Si](C)(C)[C@@]1(C=O)CNNCC[C@@H]1/C=N/O

{"conformer": "1", "shape": "C1-Si2-C5-C6 48°; Si2-C5-C6-O7 -105°; C12-C13-C14-N15 116°; C14-N15-O16-H37 179°", "energy_above_the_lowest_kj_per_mol": 0.0}
{"conformer": "2", "shape": "C1-Si2-C5-C6 53°; Si2-C5-C6-O7 -91°; C12-C13-C14-N15 117°; C14-N15-O16-H37 178°", "energy_above_the_lowest_kj_per_mol": 3.0}
{"conformer": "3", "shape": "C1-Si2-C5-C6 -164°; Si2-C5-C6-O7 101°; C12-C13-C14-N15 112°; C14-N15-O16-H37 -178°", "energy_above_the_lowest_kj_per_mol": 16.5}

C[Si](C)(C)[C@@]1(C=O)CNNCC[C@@H]1/C=N\O

{"conformer": "1", "shape": "C1-Si2-C5-C6 -68°; Si2-C5-C6-O7 -89°; C12-C13-C14-N15 105°; C14-N15-O16-H37 -179°", "energy_above_the_lowest_kj_per_mol": 0.0}
{"conformer": "2", "shape": "C1-Si2-C5-C6 -72°; Si2-C5-C6-O7 -99°; C12-C13-C14-N15 100°; C14-N15-O16-H37 180°", "energy_above_the_lowest_kj_per_mol": 16.5}

C[Si](C)(C)[C@@]1(C=O)CNNCC[C@H]1/C=N/O

{"conformer": "1", "shape": "C1-Si2-C5-C6 -50°; Si2-C5-C6-O7 -85°; C12-C13-C14-N15 107°; C14-N15-O16-H37 -179°", "energy_above_the_lowest_kj_per_mol": 0.0}
{"conformer": "2", "shape": "C1-Si2-C5-C6 48°; Si2-C5-C6-O7 -113°; C12-C13-C14-N15 13°; C14-N15-O16-H37 179°", "energy_above_the_lowest_kj_per_mol": 6.3}
{"conformer": "3", "shape": "C1-Si2-C5-C6 163°; Si2-C5-C6-O7 -118°; C12-C13-C14-N15 15°; C14-N15-O16-H37 178°", "energy_above_the_lowest_kj_per_mol": 19.4}

C[Si](C)(C)[C@@]1(C=O)CNNCC[C@H]1/C=N\O

{"conformer": "1", "shape": "C1-Si2-C5-C6 -168°; Si2-C5-C6-O7 106°; C12-C13-C14-N15 -91°; C14-N15-O16-H37 -179°", "energy_above_the_lowest_kj_per_mol": 0.0}
{"conformer": "2", "shape": "C1-Si2-C5-C6 -162°; Si2-C5-C6-O7 -87°; C12-C13-C14-N15 -83°; C14-N15-O16-H37 -179°", "energy_above_the_lowest_kj_per_mol": 2.7}
{"conformer": "3", "shape": "C1-Si2-C5-C6 -174°; Si2-C5-C6-O7 90°; C12-C13-C14-N15 -82°; C14-N15-O16-H37 -179°", "energy_above_the_lowest_kj_per_mol": 6.0}
{"conformer": "4", "shape": "C1-Si2-C5-C6 64°; Si2-C5-C6-O7 91°; C12-C13-C14-N15 -91°; C14-N15-O16-H37 -179°", "energy_above_the_lowest_kj_per_mol": 10.4}